Calculated conformers (isolated molecules, atoms numbered as in the SMILES, hydrogens last, from a machine-learned potential, ±0.1 kcal/mol)

**CCO[C@H]1N[C@H](CCCl)CC[C@@H]1C(C)(C)C**

conformer	shape	energy above the lowest (kcal/mol)
1	C1-C2-O3-C4 -179°; C2-O3-C4-N5 68°; N5-C6-C7-C8 60°; C6-C7-C8-Cl9 66°; C11-C12-C13-C14 70°	0.00
2	C1-C2-O3-C4 -176°; C2-O3-C4-N5 151°; N5-C6-C7-C8 55°; C6-C7-C8-Cl9 57°; C11-C12-C13-C14 68°; O3 on C4 axial; C7 on C6 equatorial; C13 on C12 axial	0.82
3	C1-C2-O3-C4 180°; C2-O3-C4-N5 69°; N5-C6-C7-C8 179°; C6-C7-C8-Cl9 -62°; C11-C12-C13-C14 -50°	1.13
4	C1-C2-O3-C4 178°; C2-O3-C4-N5 152°; N5-C6-C7-C8 -178°; C6-C7-C8-Cl9 -62°; C11-C12-C13-C14 160°; O3 on C4 axial; C7 on C6 equatorial; C13 on C12 axial	1.25
5	C1-C2-O3-C4 -178°; C2-O3-C4-N5 158°; N5-C6-C7-C8 167°; C6-C7-C8-Cl9 -67°; C11-C12-C13-C14 -71°	1.81

**CCO[C@H]1N[C@@H](CCCl)CC[C@H]1C(C)(C)C**

conformer	shape	energy above the lowest (kcal/mol)
1	C1-C2-O3-C4 -180°; C2-O3-C4-N5 69°; N5-C6-C7-C8 -61°; C6-C7-C8-Cl9 -67°; C11-C12-C13-C14 -150°; O3 on C4 equatorial; C7 on C6 equatorial; C13 on C12 axial	0.00
2	C1-C2-O3-C4 -176°; C2-O3-C4-N5 68°; N5-C6-C7-C8 66°; C6-C7-C8-Cl9 -173°; C11-C12-C13-C14 -173°	0.11
3	C1-C2-O3-C4 59°; C2-O3-C4-N5 57°; N5-C6-C7-C8 -61°; C6-C7-C8-Cl9 -179°; C11-C12-C13-C14 -150°; O3 on C4 equatorial; C7 on C6 equatorial; C13 on C12 axial	1.78
4	C1-C2-O3-C4 175°; C2-O3-C4-N5 63°; N5-C6-C7-C8 179°; C6-C7-C8-Cl9 64°; C11-C12-C13-C14 167°	1.85

**CCO[C@H]1N[C@](O)(C(N)=O)C[C@@H]1N**

conformer	shape	energy above the lowest (kcal/mol)
1	C1-C2-O3-C4 82°; C2-O3-C4-N5 70°; N5-C6-O7-H21 2°; N5-C6-C8-N9 142°; C6-C8-N9-H22 -12°; hydrogen bond N13-H···O10 2.18 Å	0.00
2	C1-C2-O3-C4 -104°; C2-O3-C4-N5 69°; N5-C6-O7-H21 54°; N5-C6-C8-N9 143°; C6-C8-N9-H22 -179°; hydrogen bond N13-H···O10 2.23 Å	0.31
3	C1-C2-O3-C4 -179°; C2-O3-C4-N5 164°; N5-C6-O7-H21 23°; N5-C6-C8-N9 135°; C6-C8-N9-H22 -11°; hydrogen bond N13-H···O10 2.19 Å	0.99
4	C1-C2-O3-C4 174°; C2-O3-C4-N5 77°; N5-C6-O7-H21 -144°; N5-C6-C8-N9 -31°; C6-C8-N9-H22 17°; hydrogen bond O7-H···O10 2.03 Å	1.19

**CCO[C@H]1N[C@@](O)(C(N)=O)C[C@H]1N**

conformer	shape	energy above the lowest (kcal/mol)
1	C1-C2-O3-C4 175°; C2-O3-C4-N5 143°; N5-C6-O7-H21 142°; N5-C6-C8-N9 35°; C6-C8-N9-H22 -14°; hydrogen bond O7-H···O10 2.01 Å	0.00
2	C1-C2-O3-C4 173°; C2-O3-C4-N5 67°; N5-C6-O7-H21 16°; N5-C6-C8-N9 -157°; C6-C8-N9-H22 175°	0.28
3	C1-C2-O3-C4 -178°; C2-O3-C4-N5 75°; N5-C6-O7-H21 28°; N5-C6-C8-N9 -141°; C6-C8-N9-H22 7°; hydrogen bond N5-H···O10 2.24 Å; hydrogen bond N13-H···O10 2.30 Å	1.18
4	C1-C2-O3-C4 85°; C2-O3-C4-N5 78°; N5-C6-O7-H21 28°; N5-C6-C8-N9 -142°; C6-C8-N9-H22 7°; hydrogen bond N5-H···O10 2.24 Å; hydrogen bond N13-H···O10 2.30 Å	2.19
5	C1-C2-O3-C4 -180°; C2-O3-C4-N5 166°; N5-C6-O7-H21 23°; N5-C6-C8-N9 -139°; C6-C8-N9-H22 -178°; hydrogen bond N13-H···O10 2.23 Å	2.86